**Computed vibrations (gas phase, harmonic)**

**CCc1cocc1O, C6H8O2**

Harmonic vibrations (cm^-1): 70, 148, 191, 250, 273, 301, 422, 446, 599, 622, 666, 713, 728, 788, 801, 887, 981, 1066, 1078, 1100, 1156, 1201, 1241, 1269, 1308, 1335, 1372, 1414, 1478, 1492, 1506, 1516, 1603, 1677, 3042, 3045, 3086, 3120, 3129, 3277, 3284, 3852
Zero-point energy: 82.2 kcal/mol
Entropy at 298.15 K (vibrations below 60 cm^-1 counted as 60): 362.5 J/(mol K)
Rotational constants (GHz): 3.313, 1.825, 1.277

**CC(C)(CC#N)Cc1ccccc1, C12H15N**

Harmonic vibrations (cm^-1): 38, 72, 95, 118, 139, 244, 250, 271, 277, 299, 358, 366, 382, 402, 416, 429, 505, 556, 609, 629, 717, 740, 797, 835, 868, 884, 908, 921, 944, 955, 972, 994, 1009, 1013, 1019, 1041, 1052, 1100, 1154, 1174, 1191, 1203, 1227, 1241, 1281, 1299, 1334, 1354, 1364, 1372, 1407, 1426, 1470, 1486, 1489, 1495, 1501, 1511, 1520, 1534, 1631, 1654, 2293, 3028, 3030, 3035, 3055, 3082, 3102, 3103, 3108, 3114, 3116, 3171, 3174, 3187, 3195, 3208
Zero-point energy: 150.9 kcal/mol
Entropy at 298.15 K (vibrations below 60 cm^-1 counted as 60): 458.8 J/(mol K)
Rotational constants (GHz): 1.308, 0.584, 0.456